**Tautomers, computed (isolated molecules, 298.15 K, from a machine-learned potential, ±0.6 kcal/mol)**

| tautomer A | tautomer B | ΔH (A to B) (kcal/mol) | ΔG (A to B) (kcal/mol) | B at equilibrium (%) |
| --- | --- | --- | --- | --- |
| C=C(O)OCc1cccc(OOC)c1 | COOc1cccc(COC(C)=O)c1 | -26.1 | -26.8 | >99 |